## Reaction enthalpies from bond strengths, calculated (gas phase, 298.15 K, bond dissociation enthalpies in kJ/mol, machine-learned potential, ±3 kJ/mol)

C#CC1C=CC(c2ccc(N)cc2)C=C1 + hydrogen chloride, Cl → C#CC1C=CC(c2ccc(N)cc2Cl)C=C1 + hydrogen, [H][H]
Broken: C-H in C#CC1C=CC(c2ccc(N)cc2)C=C1 471.6, Cl-H in hydrogen chloride, Cl 431.1
Formed: C-Cl in C#CC1C=CC(c2ccc(N)cc2Cl)C=C1 406.2, H-H in hydrogen, [H][H] 435.4
ΔH = 902.7 - 841.6 = 61.1 kJ/mol